# Enthalpies of isomers, calculated (isolated molecules, 298.15 K, ±0.2 kcal/mol)

## C6H6O2

isomer: relative enthalpy (kcal/mol)
- C#C/C=C/C(=O)CO: 0.0
- C#C/C=C\C(=O)CO: 1.4

## C14H19F2N5O

- O=C(N[C@@]1(C(F)F)CCNC1)[C@H]1CCc2nnccc2NC1: 0.0
- O=C(N[C@@]1(C(F)F)CCNC1)[C@@H]1CCc2nnccc2NC1: 0.1